Conformers (calculated, isolated molecules, atoms numbered as in the SMILES, hydrogens last, machine-learned potential, ±0.004 eV)

C=Cc1ccnc(C(C)C)n1:

conformer,shape,relative energy (eV)
1,C1-C2-C3-C4 180°; N6-C7-C8-C9 -61°,0.000
2,C1-C2-C3-C4 180°; N6-C7-C8-C9 119°,0.001
3,C1-C2-C3-C4 1°; N6-C7-C8-C9 120°,0.031
4,C1-C2-C3-C4 -1°; N6-C7-C8-C9 -62°,0.033

O=C[C@H](/C=C/c1ccncc1)c1cccs1:

conformer,shape,relative energy (eV)
1,O1-C2-C3-C4 1°; C2-C3-C4-C5 -133°; C4-C5-C6-C7 -16°; C2-C3-C12-C13 49°,0.000
2,O1-C2-C3-C4 9°; C2-C3-C4-C5 127°; C4-C5-C6-C7 -166°; C2-C3-C12-C13 47°,0.017
3,O1-C2-C3-C4 8°; C2-C3-C4-C5 126°; C4-C5-C6-C7 170°; C2-C3-C12-C13 42°,0.020
4,O1-C2-C3-C4 -112°; C2-C3-C4-C5 15°; C4-C5-C6-C7 -167°; C2-C3-C12-C13 -94°,0.029
5,O1-C2-C3-C4 -95°; C2-C3-C4-C5 -126°; C4-C5-C6-C7 169°; C2-C3-C12-C13 -126°,0.033